# Computed geometry and vibrations (isolated molecules, Å, at the energy minimum)

## C#CC[C@@](O)(C#N)C(=O)OC, C7H7NO3

Frequencies (harmonic, cm-1): 54, 68, 97, 105, 144, 166, 181, 216, 286, 326, 346, 361, 406, 436, 471, 506, 605, 624, 652, 674, 773, 835, 923, 964, 1000, 1072, 1096, 1162, 1186, 1222, 1272, 1326, 1351, 1436, 1468, 1486, 1499, 1505, 1804, 2185, 2290, 3073, 3075, 3125, 3163, 3198, 3463, 3714
Zero-point energy: 343.3 kJ/mol
Entropy at 298.15 K (vibrations below 60 cm^-1 counted as 60): 448.2 J/(mol K)
Rotational constants (GHz): 1.227, 1.112, 0.792

18
C7H7NO3
C 0.35 1.31 1.06
H -0.21 1.99 0.42
N -2.92 0.50 1.76
H 0.39 1.74 2.06
C -0.41 -0.03 1.18
H -1.38 -1.61 -2.42
O -0.82 -0.06 -1.16
H 0.26 -0.97 -2.68
C 2.79 0.90 0.09
C -1.82 0.26 1.51
C 1.69 1.11 0.54
H 3.76 0.73 -0.31
H -1.17 0.01 -3.14
C -0.77 -0.71 -2.44
C -0.36 -0.78 -0.16
H 0.38 -1.66 1.75
O 0.07 -1.90 -0.23
O 0.17 -0.82 2.17

## O=[N+]([O-])c1ccc([C@@H](CO)OP(=O)(O)O)cc1, C8H10NO7P

Frequencies (harmonic, cm-1): 22, 42, 54, 65, 100, 108, 167, 180, 190, 204, 218, 260, 304, 328, 338, 389, 413, 416, 440, 475, 498, 507, 526, 533, 546, 624, 639, 693, 708, 765, 827, 851, 854, 871, 890, 924, 964, 984, 987, 1002, 1035, 1046, 1064, 1095, 1117, 1131, 1134, 1137, 1197, 1220, 1250, 1309, 1315, 1335, 1344, 1386, 1393, 1396, 1440, 1447, 1506, 1536, 1588, 1653, 1657, 3040, 3056, 3114, 3182, 3215, 3236, 3236, 3708, 3754, 3863
Zero-point energy: 514.6 kJ/mol
Entropy at 298.15 K (vibrations below 60 cm^-1 counted as 60): 537.6 J/(mol K)
Rotational constants (GHz): 1.151, 0.176, 0.166

27
C8H10NO7P
H 2.00 1.37 -0.70
H -0.08 1.82 0.55
H -0.68 -1.79 0.40
O 4.62 -2.53 -1.40
C -0.52 0.92 0.12
H 1.10 -3.46 -0.13
C 0.29 -1.47 0.03
N 3.54 -2.95 -1.01
O 3.27 -4.13 -0.86
O -2.31 2.16 -1.01
C 1.27 -2.41 -0.25
O -3.87 1.16 1.10
C 2.50 -1.96 -0.71
C -1.22 1.28 -1.19
O -2.74 0.68 3.16
H 3.76 -0.32 -1.23
H -3.80 1.44 0.18
H -0.48 1.70 -1.88
H -2.24 1.09 3.86
C 2.79 -0.62 -0.88
H -2.02 2.91 -0.47
O -1.95 2.75 1.84
C 0.55 -0.11 -0.13
O -1.48 0.39 1.04
C 1.80 0.31 -0.58
H -1.63 0.37 -1.64
P -2.47 1.39 1.78

## CS(=O)(=O)[C@@]1(Cl)CCC[C@@H](Cl)O1, C6H10Cl2O3S

Frequencies (harmonic, cm-1): 54, 84, 107, 142, 178, 183, 231, 251, 264, 286, 316, 340, 352, 393, 434, 475, 508, 527, 545, 623, 762, 809, 834, 875, 904, 930, 963, 979, 982, 1044, 1073, 1108, 1134, 1167, 1192, 1205, 1244, 1295, 1306, 1348, 1365, 1379, 1385, 1393, 1400, 1454, 1467, 1481, 1490, 1504, 3053, 3060, 3061, 3069, 3084, 3109, 3123, 3134, 3174, 3193
Zero-point energy: 435.6 kJ/mol
Entropy at 298.15 K (vibrations below 60 cm^-1 counted as 60): 461.1 J/(mol K)
Rotational constants (GHz): 0.968, 0.478, 0.431

22
C6H10Cl2O3S
H 0.10 -2.92 -0.94
C -0.35 2.07 0.75
H 0.23 1.49 -1.24
H -2.41 1.88 1.44
Cl 1.45 -0.53 1.56
H -1.25 -0.23 2.02
C 0.58 1.35 -0.22
C -1.73 1.43 0.71
H 1.61 1.70 -0.15
H 1.65 -2.93 -0.02
O 2.77 -0.67 -1.26
H 0.06 2.02 1.77
C 0.55 -0.14 0.05
C -1.61 -0.04 1.00
C 1.16 -2.71 -0.96
H 1.64 -3.24 -1.78
S 1.39 -1.00 -1.34
H -0.41 3.13 0.49
H -2.18 1.55 -0.28
O -0.73 -0.68 0.08
O 0.63 -0.68 -2.51
Cl -3.15 -0.88 0.84